Conformers of CC#CC(CN(C)C)(OC)OC (computed, isolated molecules, atoms numbered as in the SMILES, hydrogens last, ±0.004 eV)

{"conformer": "1", "shape": "C3-C4-C5-N6 84°; C4-C5-N6-C7 -64°; C3-C4-O9-C10 -56°; C3-C4-O11-C12 -179°", "energy_above_the_lowest_ev": 0.000}
{"conformer": "2", "shape": "C3-C4-C5-N6 -49°; C4-C5-N6-C7 161°; C3-C4-O9-C10 58°; C3-C4-O11-C12 -178°", "energy_above_the_lowest_ev": 0.041}
{"conformer": "3", "shape": "C3-C4-C5-N6 158°; C4-C5-N6-C7 66°; C3-C4-O9-C10 -62°; C3-C4-O11-C12 -62°", "energy_above_the_lowest_ev": 0.043}
{"conformer": "4", "shape": "C3-C4-C5-N6 44°; C4-C5-N6-C7 -164°; C3-C4-O9-C10 41°; C3-C4-O11-C12 57°", "energy_above_the_lowest_ev": 0.068}
{"conformer": "5", "shape": "C3-C4-C5-N6 -53°; C4-C5-N6-C7 76°; C3-C4-O9-C10 -54°; C3-C4-O11-C12 179°", "energy_above_the_lowest_ev": 0.106}